Calculated enthalpies of homolysis (gas phase, 298.15 K, machine-learned potential, ±0.5 kcal/mol):

COC(=O)c1ncccc1C#N:

bond,radicals formed,enthalpy of homolysis (kcal/mol)
C-O,[CH3] + N#Cc1cccnc1C([O])=O,88.1
C-O,C[O] + N#Cc1cccnc1[C]=O,100.2
C-C,CO[C]=O + N#Cc1[c]nccc1,97.3
C-C,COC(=O)c1[c]cccn1 + [C]#N,130.2
C-H,[CH2]OC(=O)c1ncccc1C#N + [H],99.4
C-H,COC(=O)c1n[c]ccc1C#N + [H],108.1
C-H,COC(=O)c1nc[c]cc1C#N + [H],114.1
C-H,COC(=O)c1ncc[c]c1C#N + [H],114.4

C=CCC(C)CF:

bond,radicals formed,enthalpy of homolysis (kcal/mol)
C-C,[CH]=C + [CH2]C(C)CF,100.6
C-C,[CH2]C=C + C[CH]CF,74.2
C-C,C=CC[CH]CF + [CH3],89.9
C-C,C=CC[CH]C + [CH2]F,91.1
C-F,[CH2]C(C)CC=C + [F],113.4
C-H,[CH]=CCC(C)CF + [H],111.2
C-H,C=[C]CC(C)CF + [H],107.6
C-H,C=C[CH]C(C)CF + [H],85.5
C-H,C=CC[C](C)CF + [H],97.6
C-H,[CH2]C(CF)CC=C + [H],102.0
C-H,C=CCC(C)[CH]F + [H],100.0